## Calculated conformers of COC(=O)[C@@]1(F)C[C@@H]2CC[C@H]2O1 (gas phase, atoms numbered as in the SMILES, hydrogens last, from a machine-learned potential, ±0.4 kJ/mol)

conformer,shape,ΔE (kJ/mol)
1,C1-O2-C3-O4 -2°; O2-C3-C5-F6 35°,0.00
2,C1-O2-C3-O4 2°; O2-C3-C5-F6 -176°,2.80
3,C1-O2-C3-O4 -177°; O2-C3-C5-F6 49°,23.82